Deprotonation enthalpies of C=CC(CC#N)=NC (computed, gas phase, 298.15 K, from a machine-learned potential, ±0.02 eV)

ion formed: atom, deprotonation enthalpy (eV)
C=CC([CH-]C#N)=NC: C, 14.821